**Computed effects of one substituent (gas phase, 298.15 K, ±2 kJ/mol)**

Bond dissociation enthalpy:

substituent: molecule | product | bond dissociation enthalpy (kJ/mol)
4-fluorophenyl: C#CBCc1ccc(F)cc1 | C#CB[CH]c1ccc(F)cc1 + [H] | 334.1
dimethylphosphino: C#CBCP(C)C | C#CB[CH]P(C)C + [H] | 348.5
cyano: C#CBCC#N | C#CB[CH]C#N + [H] | 369.3
allyl: C#CBCCC=C | C#CB[CH]CC=C + [H] | 373.2
acetyl: C#CBCC(C)=O | C#CB[CH]C(C)=O + [H] | 380.9
H: C#CBC | C#CB[CH2] + [H] | 396.0

4-methylphenyl: Cc1ccc(CSC(=O)Cc2ccncc2)cc1 | Cc1ccc([CH]SC(=O)Cc2ccncc2)cc1 + [H] | 360.2
methylthio: CSCSC(=O)Cc1ccncc1 | CS[CH]SC(=O)Cc1ccncc1 + [H] | 380.5
amino: NCSC(=O)Cc1ccncc1 | N[CH]SC(=O)Cc1ccncc1 + [H] | 383.4
carboxy: O=C(O)CSC(=O)Cc1ccncc1 | O=C(O)[CH]SC(=O)Cc1ccncc1 + [H] | 388.5
H: CSC(=O)Cc1ccncc1 | [CH2]SC(=O)Cc1ccncc1 + [H] | 401.0
trifluoromethyl: O=C(Cc1ccncc1)SCC(F)(F)F | O=C(Cc1ccncc1)S[CH]C(F)(F)F + [H] | 406.0

Proton affinity:

substituent: molecule | product | proton affinity (kJ/mol)
nitro: CN(CC1CCC1)C(=O)C[N+](=O)[O-] | CN(CC1CCC1)C(=[OH+])C[N+](=O)[O-] | 891.7
methylsulfonyl: CN(CC1CCC1)C(=O)CS(C)(=O)=O | CN(CC1CCC1)C(=[OH+])CS(C)(=O)=O | 912.8
chloromethyl: CN(CC1CCC1)C(=O)CCCl | CN(CC1CCC1)C(=[OH+])CCCl | 924.1
H: CC(=O)N(C)CC1CCC1 | CC(=[OH+])N(C)CC1CCC1 | 926.0
2-thienyl: CN(CC1CCC1)C(=O)Cc1cccs1 | CN(CC1CCC1)C(=[OH+])Cc1cccs1 | 942.9
propynyl: CC#CCC(=O)N(C)CC1CCC1 | CC#CCC(=[OH+])N(C)CC1CCC1 | 945.6
acetamido: CC(=O)NCC(=O)N(C)CC1CCC1 | CC(=O)NCC(=[OH+])N(C)CC1CCC1 | 954.5
4-methoxyphenyl: COc1ccc(CC(=O)N(C)CC2CCC2)cc1 | COc1ccc(CC(=[OH+])N(C)CC2CCC2)cc1 | 956.6